Calculated reaction thermochemistry (gas phase, 298.15 K, from a machine-learned potential, ±0.03 eV):

{"reaction": "O=C(O)CC(O)CC1CC1 + C = CC(=O)O + CC(O)CC1CC1", "type": "exchange of groups with methane", "delta_h_ev": 0.157, "delta_g_ev": 0.036}
{"reaction": "O=C(O)CC(O)CC1CC1 + ClCl = O=C(O)CC(O)C(Cl)C1CC1 + Cl", "type": "chlorination of a saturated carbon", "delta_h_ev": -1.309, "delta_g_ev": -1.244}
{"reaction": "O=C(O)CC(O)CC1CC1 + CN = CNC(=O)CC(O)CC1CC1 + O", "type": "condensation of the acid with methylamine", "delta_h_ev": -0.321, "delta_g_ev": -0.301}
{"reaction": "O=C(O)CC(O)CC1CC1 + CO = COC(=O)CC(O)CC1CC1 + O", "type": "esterification with methanol", "delta_h_ev": -0.228, "delta_g_ev": -0.176}
{"reaction": "O=C(O)CC(O)CCO + CO = COC(=O)CC(O)CCO + O", "type": "esterification with methanol", "delta_h_ev": -0.271, "delta_g_ev": -0.217}
{"reaction": "O=C(O)CC(O)CCO = C=CC(O)CC(=O)O + O", "type": "loss of water", "delta_h_ev": 0.479, "delta_g_ev": -0.034}
{"reaction": "O=C(O)CC(O)CCO = O=CCC(O)CC(=O)O + [H][H]", "type": "loss of hydrogen from the alcohol", "delta_h_ev": 0.767, "delta_g_ev": 0.373}
{"reaction": "O=C(O)CC(O)CCO + C = CCC(O)CCO + O=CO", "type": "exchange of groups with methane", "delta_h_ev": 0.499, "delta_g_ev": 0.393}
{"reaction": "O=C(O)CC(O)CCc1ccccc1 + ClCl = O=C(O)CC(O)CCc1ccc(Cl)cc1 + Cl", "type": "chlorination of the aromatic ring", "delta_h_ev": -1.162, "delta_g_ev": -1.137}
{"reaction": "O=C(O)CC(O)CCc1ccccc1 + ClCl = O=C(O)CC(O)CC(Cl)c1ccccc1 + Cl", "type": "chlorination of a saturated carbon", "delta_h_ev": -1.241, "delta_g_ev": -1.204}
{"reaction": "O=C(O)CC(O)CCc1ccccc1 + ClCl = O=C(O)C(Cl)C(O)CCc1ccccc1 + Cl", "type": "chlorination of a saturated carbon", "delta_h_ev": -1.069, "delta_g_ev": -1.029}
{"reaction": "O=C(O)CC(O)CCc1ccccc1 = O=C(O)CC(=O)CCc1ccccc1 + [H][H]", "type": "loss of hydrogen from the alcohol", "delta_h_ev": 0.777, "delta_g_ev": 0.390}
{"reaction": "O=C(O)CC(O)C[N+](=O)[O-] + CO = COC(=O)CC(O)C[N+](=O)[O-] + O", "type": "esterification with methanol", "delta_h_ev": -0.240, "delta_g_ev": -0.183}
{"reaction": "O=C(O)CC(O)C[N+](=O)[O-] = O=C(O)C=CC[N+](=O)[O-] + O", "type": "loss of water", "delta_h_ev": 0.565, "delta_g_ev": 0.054}
{"reaction": "O=C(O)CC(O)C[N+](=O)[O-] + C = CC(=O)O + CC(O)C[N+](=O)[O-]", "type": "exchange of groups with methane", "delta_h_ev": 0.068, "delta_g_ev": -0.061}
{"reaction": "O=C(O)CC(O)C[N+](=O)[O-] = CC(O)C[N+](=O)[O-] + O=C=O", "type": "loss of carbon dioxide", "delta_h_ev": -0.326, "delta_g_ev": -0.802}
{"reaction": "O=CCC(O)CBr + OO = O=C(O)CC(O)CBr + O", "type": "oxidation of the C(=O)-H group with hydrogen peroxide", "delta_h_ev": -3.845, "delta_g_ev": -3.774}
{"reaction": "O=CCC(O)CBr + CN = CN=CCC(O)CBr + O", "type": "imine formation with methylamine", "delta_h_ev": -0.285, "delta_g_ev": -0.220}
{"reaction": "O=CCC(O)CBr = O=CCC=CBr + O", "type": "loss of water", "delta_h_ev": 0.605, "delta_g_ev": 0.093}
{"reaction": "O=CCC(O)CBr = O=CCC(=O)CBr + [H][H]", "type": "loss of hydrogen from the alcohol", "delta_h_ev": 0.860, "delta_g_ev": 0.452}
{"reaction": "O=CCC(O)CC1CC1 + CO = COC(O)CC(O)CC1CC1", "type": "addition of methanol to the carbonyl group", "delta_h_ev": -0.461, "delta_g_ev": 0.108}
{"reaction": "O=CCC(O)CC1CC1 + ClCl = O=CC(Cl)C(O)CC1CC1 + Cl", "type": "chlorination of a saturated carbon", "delta_h_ev": -1.189, "delta_g_ev": -1.161}
{"reaction": "O=CCC(O)CC1CC1 = O=CC=CCC1CC1 + O", "type": "loss of water", "delta_h_ev": 0.396, "delta_g_ev": -0.102}
{"reaction": "O=CCC(O)CC1CC1 = O=CCC(=O)CC1CC1 + [H][H]", "type": "loss of hydrogen from the alcohol", "delta_h_ev": 0.768, "delta_g_ev": 0.359}
{"reaction": "O=CCC(O)C[N+](=O)[O-] + O = O=[N+]([O-])CC(O)CC(O)O", "type": "hydration of the carbonyl group", "delta_h_ev": -0.412, "delta_g_ev": 0.105}
{"reaction": "O=CCC(O)C[N+](=O)[O-] = O=CCC(=O)C[N+](=O)[O-] + [H][H]", "type": "loss of hydrogen from the alcohol", "delta_h_ev": 0.921, "delta_g_ev": 0.518}
{"reaction": "O=CCC(O)C[N+](=O)[O-] = O=CC=CC[N+](=O)[O-] + O", "type": "loss of water", "delta_h_ev": 0.508, "delta_g_ev": -0.012}
{"reaction": "O=CCC(O)C[N+](=O)[O-] + CO = COC(O)CC(O)C[N+](=O)[O-]", "type": "addition of methanol to the carbonyl group", "delta_h_ev": -0.539, "delta_g_ev": 0.005}
{"reaction": "O=S(=O)(O)OCC(O)CC(F)(F)F = O=C(COS(=O)(=O)O)CC(F)(F)F + [H][H]", "type": "loss of hydrogen from the alcohol", "delta_h_ev": 0.837, "delta_g_ev": 0.434}
{"reaction": "O=S(=O)(O)OCC(O)CC(F)(F)F = O=S(=O)(O)OC=CCC(F)(F)F + O", "type": "loss of water", "delta_h_ev": 0.564, "delta_g_ev": 0.009}
{"reaction": "O=S(=O)(O)OCC(O)CC(F)(F)F = O=S(=O)(O)OCC=CC(F)(F)F + O", "type": "loss of water", "delta_h_ev": 0.708, "delta_g_ev": 0.143}
{"reaction": "O=S(=O)(O)OCC(O)CC(F)(F)F + ClCl = O=S(=O)(O)OC(Cl)C(O)CC(F)(F)F + Cl", "type": "chlorination of a saturated carbon", "delta_h_ev": -1.079, "delta_g_ev": -1.105}
{"reaction": "O=S(=O)(O)OCC(O)CF = O=C(CF)COS(=O)(=O)O + [H][H]", "type": "loss of hydrogen from the alcohol", "delta_h_ev": 0.859, "delta_g_ev": 0.458}
{"reaction": "O=S(=O)(O)OCC(O)CF = O=S(=O)(O)OC=CCF + O", "type": "loss of water", "delta_h_ev": 0.710, "delta_g_ev": 0.149}
{"reaction": "O=S(=O)(O)OCC(O)CF + C = CCOS(=O)(=O)O + OCCF", "type": "exchange of groups with methane", "delta_h_ev": 0.329, "delta_g_ev": 0.165}
{"reaction": "O=S(=O)(O)OCC(O)CF + ClCl = O=S(=O)(O)OC(Cl)C(O)CF + Cl", "type": "chlorination of a saturated carbon", "delta_h_ev": -1.143, "delta_g_ev": -1.122}
{"reaction": "O=[N+]([O-])CC(O)CC(F)(F)F = O=[N+]([O-])CC=CC(F)(F)F + O", "type": "loss of water", "delta_h_ev": 0.665, "delta_g_ev": 0.142}
{"reaction": "O=[N+]([O-])CC(O)CC(F)(F)F = O=[N+]([O-])C=CCC(F)(F)F + O", "type": "loss of water", "delta_h_ev": 0.551, "delta_g_ev": 0.036}
{"reaction": "O=[N+]([O-])CC(O)CC(F)(F)F + ClCl = O=[N+]([O-])CC(O)(Cl)CC(F)(F)F + Cl", "type": "chlorination of a saturated carbon", "delta_h_ev": -1.300, "delta_g_ev": -1.245}
{"reaction": "O=[N+]([O-])CC(O)CC(F)(F)F + ClCl = O=[N+]([O-])CC(O)C(Cl)C(F)(F)F + Cl", "type": "chlorination of a saturated carbon", "delta_h_ev": -1.010, "delta_g_ev": -0.974}
{"reaction": "O=[N+]([O-])CC(O)CCO + C = CC[N+](=O)[O-] + OCCCO", "type": "exchange of groups with methane", "delta_h_ev": 0.314, "delta_g_ev": 0.186}
{"reaction": "O=[N+]([O-])CC(O)CCO + ClCl = O=[N+]([O-])CC(O)(Cl)CCO + Cl", "type": "chlorination of a saturated carbon", "delta_h_ev": -1.395, "delta_g_ev": -1.350}
{"reaction": "O=[N+]([O-])CC(O)CCO = O=CCC(O)C[N+](=O)[O-] + [H][H]", "type": "loss of hydrogen from the alcohol", "delta_h_ev": 0.798, "delta_g_ev": 0.406}
{"reaction": "O=[N+]([O-])CC(O)CCO + ClCl = O=[N+]([O-])CC(O)CC(O)Cl + Cl", "type": "chlorination of a saturated carbon", "delta_h_ev": -1.429, "delta_g_ev": -1.411}
{"reaction": "O=[N+]([O-])CC(O)CCc1ccccc1 + ClCl = O=[N+]([O-])CC(O)CCc1ccc(Cl)cc1 + Cl", "type": "chlorination of the aromatic ring", "delta_h_ev": -1.260, "delta_g_ev": -1.248}
{"reaction": "O=[N+]([O-])CC(O)CCc1ccccc1 = O=[N+]([O-])CC=CCc1ccccc1 + O", "type": "loss of water", "delta_h_ev": 0.540, "delta_g_ev": 0.013}
{"reaction": "O=[N+]([O-])CC(O)CCc1ccccc1 + O[N+](=O)[O-] = O=[N+]([O-])CC(O)CCc1ccc([N+](=O)[O-])cc1 + O", "type": "nitration of the aromatic ring with nitric acid", "delta_h_ev": -1.320, "delta_g_ev": -1.267}
{"reaction": "O=[N+]([O-])CC(O)CCc1ccccc1 + ClCl = O=[N+]([O-])CC(O)C(Cl)Cc1ccccc1 + Cl", "type": "chlorination of a saturated carbon", "delta_h_ev": -1.298, "delta_g_ev": -1.254}